Bond dissociation enthalpies, computed (isolated molecules, 298.15 K, some bonds left out, machine-learned potential, ±0.5 kcal/mol)

NC(=O)CNS(=O)(=O)CC(=O)O:

{"bond": "C-S", "radicals_formed": "NC(=O)CN[S](=O)=O + [CH2]C(=O)O", "bond_dissociation_enthalpy_kcal_per_mol": 68.3}
{"bond": "N-S", "radicals_formed": "[NH]CC(N)=O + O=C(O)C[S](=O)=O", "bond_dissociation_enthalpy_kcal_per_mol": 76.1}
{"bond": "C-C", "radicals_formed": "N[C]=O + [CH2]NS(=O)(=O)CC(=O)O", "bond_dissociation_enthalpy_kcal_per_mol": 83.3}
{"bond": "C-H", "radicals_formed": "NC(=O)[CH]NS(=O)(=O)CC(=O)O + [H]", "bond_dissociation_enthalpy_kcal_per_mol": 88.0}
{"bond": "C-N", "radicals_formed": "[CH2]C(N)=O + [NH]S(=O)(=O)CC(=O)O", "bond_dissociation_enthalpy_kcal_per_mol": 89.4}
{"bond": "C-C", "radicals_formed": "[CH2]S(=O)(=O)NCC(N)=O + O=[C]O", "bond_dissociation_enthalpy_kcal_per_mol": 92.4}
{"bond": "C-H", "radicals_formed": "NC(=O)CNS(=O)(=O)[CH]C(=O)O + [H]", "bond_dissociation_enthalpy_kcal_per_mol": 98.3}
{"bond": "C-N", "radicals_formed": "[NH2] + O=[C]CNS(=O)(=O)CC(=O)O", "bond_dissociation_enthalpy_kcal_per_mol": 100.4}
{"bond": "N-H", "radicals_formed": "NC(=O)C[N]S(=O)(=O)CC(=O)O + [H]", "bond_dissociation_enthalpy_kcal_per_mol": 105.1}
{"bond": "C-O", "radicals_formed": "NC(=O)CNS(=O)(=O)C[C]=O + [OH]", "bond_dissociation_enthalpy_kcal_per_mol": 109.5}
{"bond": "O-H", "radicals_formed": "NC(=O)CNS(=O)(=O)CC([O])=O + [H]", "bond_dissociation_enthalpy_kcal_per_mol": 111.2}
{"bond": "N-H", "radicals_formed": "[NH]C(=O)CNS(=O)(=O)CC(=O)O + [H]", "bond_dissociation_enthalpy_kcal_per_mol": 113.5}

CC(=O)NC(O)Cc1cn(C#N)nn1:

{"bond": "C-C", "radicals_formed": "CC(=O)N[CH]O + [CH2]c1cn(C#N)nn1", "bond_dissociation_enthalpy_kcal_per_mol": 77.6}
{"bond": "C-C", "radicals_formed": "[CH3] + N#Cn1cc(CC(O)N[C]=O)nn1", "bond_dissociation_enthalpy_kcal_per_mol": 89.9}
{"bond": "C-H", "radicals_formed": "CC(=O)N[C](O)Cc1cn(C#N)nn1 + [H]", "bond_dissociation_enthalpy_kcal_per_mol": 91.3}
{"bond": "C-H", "radicals_formed": "CC(=O)NC(O)[CH]c1cn(C#N)nn1 + [H]", "bond_dissociation_enthalpy_kcal_per_mol": 94.0}
{"bond": "C-O", "radicals_formed": "CC(=O)N[CH]Cc1cn(C#N)nn1 + [OH]", "bond_dissociation_enthalpy_kcal_per_mol": 95.4}
{"bond": "C-H", "radicals_formed": "[CH2]C(=O)NC(O)Cc1cn(C#N)nn1 + [H]", "bond_dissociation_enthalpy_kcal_per_mol": 98.4}
{"bond": "C-N", "radicals_formed": "CC([NH])=O + N#Cn1cc(C[CH]O)nn1", "bond_dissociation_enthalpy_kcal_per_mol": 98.5}
{"bond": "C-N", "radicals_formed": "C[C]=O + N#Cn1cc(CC([NH])O)nn1", "bond_dissociation_enthalpy_kcal_per_mol": 98.8}
{"bond": "C-N", "radicals_formed": "CC(=O)NC(O)CC1=C[N]N=N1 + [C]#N", "bond_dissociation_enthalpy_kcal_per_mol": 105.3}
{"bond": "O-H", "radicals_formed": "CC(=O)NC([O])Cc1cn(C#N)nn1 + [H]", "bond_dissociation_enthalpy_kcal_per_mol": 109.3}
{"bond": "N-H", "radicals_formed": "CC(=O)[N]C(O)Cc1cn(C#N)nn1 + [H]", "bond_dissociation_enthalpy_kcal_per_mol": 109.9}
{"bond": "C-C", "radicals_formed": "[CH2]C(O)NC(C)=O + N#Cn1c[c]nn1", "bond_dissociation_enthalpy_kcal_per_mol": 115.9}
{"bond": "C-H", "radicals_formed": "CC(=O)NC(O)Cc1[c]n(C#N)nn1 + [H]", "bond_dissociation_enthalpy_kcal_per_mol": 123.5}

C#CC(=O)CCC(=O)Br:

{"bond": "C-Br", "radicals_formed": "C#CC(=O)CC[C]=O + [Br]", "bond_dissociation_enthalpy_kcal_per_mol": 69.9}
{"bond": "C-C", "radicals_formed": "C#CC([CH2])=O + [CH2]C(=O)Br", "bond_dissociation_enthalpy_kcal_per_mol": 80.1}
{"bond": "C-C", "radicals_formed": "C#C[C]=O + [CH2]CC(=O)Br", "bond_dissociation_enthalpy_kcal_per_mol": 84.3}
{"bond": "C-H", "radicals_formed": "C#CC(=O)[CH]CC(=O)Br + [H]", "bond_dissociation_enthalpy_kcal_per_mol": 93.5}
{"bond": "C-H", "radicals_formed": "C#CC(=O)C[CH]C(=O)Br + [H]", "bond_dissociation_enthalpy_kcal_per_mol": 94.4}
{"bond": "C-C", "radicals_formed": "[C]#C + O=[C]CCC(=O)Br", "bond_dissociation_enthalpy_kcal_per_mol": 116.1}
{"bond": "C-H", "radicals_formed": "[C]#CC(=O)CCC(=O)Br + [H]", "bond_dissociation_enthalpy_kcal_per_mol": 132.6}